Distorted molecules, computed positions (Å), displacements from the relaxed shape (Å), forces (eV/Å, ±0.009) and work on the way back, half of force times distance (eV). Atoms in the order of the SMILES, hydrogens last

Cl[SiH2]OCc1ccccc1

19
positions, displacements, forces, work
Cl 1.300 3.267 0.934 0.000 -0.005 0.048 -0.033 0.325 -0.155 0.005
Si 2.170 1.431 0.960 0.020 0.026 -0.025 -0.182 -1.183 1.416 0.035
O 2.231 0.721 -0.485 0.019 -0.023 0.009 -0.802 0.307 -1.070 0.016
C 1.008 0.628 -1.378 -0.081 0.028 -0.010 2.930 -0.956 1.103 0.138
C 0.004 -0.175 -0.636 0.056 -0.054 0.073 -4.007 4.829 -1.085 0.282
C -0.015 -1.519 -0.434 -0.064 -0.034 -0.004 8.087 2.067 -3.683 0.287
C -0.970 -2.043 0.198 0.013 0.103 -0.024 -4.314 -9.251 4.037 0.553
C -2.105 -1.432 0.582 0.024 0.017 -0.016 -2.399 -2.252 2.147 0.065
C -2.195 -0.143 0.325 0.042 -0.050 0.003 -3.113 5.372 0.753 0.199
C -1.241 0.602 -0.284 -0.042 0.033 0.045 4.519 -4.029 -0.981 0.183
H 3.552 1.481 1.483 0.015 -0.066 0.056 -0.176 0.222 -0.251 0.016
H 1.340 0.617 1.951 0.008 -0.019 0.020 0.404 0.532 -0.603 0.009
H 0.819 1.633 -1.715 0.052 0.046 -0.014 -0.911 0.287 0.409 0.020
H 1.436 0.137 -2.236 -0.018 0.091 -0.005 -0.117 -0.529 -0.325 0.022
H 0.934 -2.062 -0.742 -0.008 -0.040 -0.021 -1.428 0.382 0.446 0.007
H -0.929 -3.233 0.464 -0.031 -0.030 0.031 0.058 2.933 -0.773 0.057
H -2.942 -1.935 1.154 -0.009 0.030 0.050 1.345 0.437 -0.877 0.021
H -3.037 0.509 0.686 0.087 0.058 0.073 0.324 -1.220 -0.363 0.035
H -1.318 1.594 -0.568 -0.041 -0.035 -0.031 -0.182 1.724 -0.146 0.024

Sum of the work: 1.973 eV. Energy above the relaxed shape: 1.989 eV

O[C@H](C[C@@H]1CO1)Oc1ccccc1

25
positions, displacements, forces, work
O -0.714 1.750 0.991 -0.071 0.174 0.038 11.368 -11.544 12.761 1.165
C 0.493 1.055 0.153 -0.002 0.030 -0.221 -0.961 -2.648 13.907 1.575
C 1.193 1.971 -0.586 0.056 0.010 0.052 0.920 1.074 -6.451 0.137
C 0.296 2.138 -1.884 0.035 -0.021 -0.042 -0.530 1.608 -2.708 -0.031
C -0.122 3.560 -2.512 -0.096 0.066 -0.150 4.360 -2.188 12.869 1.247
O -0.980 2.861 -1.636 0.027 0.063 -0.052 0.181 -1.864 -0.711 0.038
O 0.269 -0.173 -0.201 0.047 0.001 0.128 -0.095 3.838 -9.698 0.621
C 0.045 -1.303 0.170 0.109 -0.011 -0.237 -2.914 -0.449 12.964 1.693
C -0.348 -1.300 1.811 -0.005 -0.020 0.040 1.861 -1.680 -7.637 0.141
C -0.416 -2.318 2.572 0.185 0.168 0.152 -1.335 -7.861 -4.624 1.135
C -0.656 -3.648 1.865 -0.057 0.040 0.140 2.848 2.103 -4.843 0.378
C -0.302 -3.585 0.441 0.031 0.098 0.082 -2.302 -6.071 3.218 0.201
C 0.034 -2.489 -0.279 0.098 0.004 0.021 0.280 -1.969 -6.005 0.053
H -1.051 2.118 0.409 0.076 0.068 0.143 -9.895 10.460 -15.516 1.130
H 1.053 0.626 1.251 -0.128 -0.176 0.058 -0.276 2.635 -2.131 0.276
H 1.296 2.913 -0.164 -0.021 -0.003 -0.019 -0.141 1.476 1.259 0.013
H 2.216 1.646 -0.860 0.123 0.100 0.095 -0.683 -0.159 -0.005 0.050
H 0.283 1.272 -2.716 0.106 -0.046 -0.198 -0.333 1.841 2.385 0.296
H 0.373 4.323 -1.864 -0.040 -0.031 0.009 -0.359 0.013 -1.602 0.000
H -0.266 3.618 -3.412 0.024 -0.002 -0.009 -1.998 0.771 -9.430 -0.018
H -0.252 -0.524 2.323 0.141 -0.173 0.006 0.447 7.643 3.269 0.620
H -0.726 -2.695 3.403 0.094 -0.221 -0.075 -1.246 0.567 6.623 0.370
H -0.894 -4.632 2.260 -0.087 -0.017 0.022 0.026 0.500 0.387 0.001
H -0.404 -4.628 -0.146 -0.075 -0.017 0.051 0.281 2.576 1.259 0.000
H 0.067 -2.520 -1.385 -0.083 -0.047 -0.026 0.497 -0.672 0.462 0.011

Sum of the work: 11.102 eV. Energy above the relaxed shape: 11.525 eV

CC(=O)O[C@H](O)/C=C\F

16
positions, displacements, forces, work
C -1.885 0.349 2.026 0.037 -0.055 0.028 -3.790 3.356 -1.697 0.186
C -1.529 -0.043 0.651 -0.068 0.014 -0.001 4.167 -0.928 2.354 0.149
O -2.177 -0.438 -0.232 0.007 -0.042 0.024 -2.372 -0.293 -2.260 0.029
O -0.131 -0.072 0.597 -0.011 -0.026 0.041 -0.377 0.711 -0.552 0.018
C 0.387 -0.359 -0.709 0.007 0.047 0.047 -2.544 -0.446 -0.821 0.039
O 0.026 -1.705 -1.035 -0.076 0.025 0.010 7.734 1.052 0.921 0.276
C 1.831 -0.128 -0.680 -0.025 0.104 0.024 -0.754 -4.676 2.315 0.206
C 2.522 0.719 -1.302 0.020 -0.036 0.002 1.513 5.282 -2.879 0.083
F 1.884 1.747 -2.036 0.021 0.047 -0.027 0.874 -1.358 0.764 0.033
H -3.056 0.249 2.026 -0.068 0.014 -0.068 2.290 0.264 0.631 0.097
H -1.612 1.472 2.030 0.093 0.006 -0.072 -0.602 -1.630 0.420 0.048
H -1.392 -0.120 2.814 -0.015 0.003 0.036 0.789 -0.998 0.942 -0.010
H -0.074 0.307 -1.465 0.016 0.036 0.002 0.034 -0.171 0.625 0.002
H -0.834 -1.807 -1.153 0.015 -0.028 0.038 -5.960 -0.005 -0.757 0.059
H 2.426 -0.888 -0.160 0.000 0.076 -0.007 -0.311 0.285 0.039 -0.011
H 3.601 0.923 -1.274 0.030 0.022 0.019 -0.693 -0.443 -0.045 0.016

Sum of the work: 1.222 eV. Energy above the relaxed shape: 1.220 eV

O=[N+]([O-])[C@H]1O[C@@H]1c1ccc(C(F)(F)F)cc1

22
positions, displacements, forces, work
O -3.283 -3.065 1.593 0.048 -0.023 -0.049 -1.632 -1.851 -0.879 -0.004
N -2.814 -2.247 2.287 0.001 -0.082 -0.019 1.835 4.576 3.259 0.218
O -3.285 -1.595 3.291 0.007 0.020 0.005 0.214 -2.047 -2.168 0.025
C -1.431 -1.702 1.916 0.049 -0.039 0.035 -2.340 1.179 -0.947 0.097
O -0.730 -2.555 1.217 -0.050 0.033 -0.014 2.156 -2.106 -1.125 0.081
C -1.235 -1.510 0.380 -0.001 0.012 -0.064 1.727 0.524 3.854 0.121
C -0.255 -0.497 -0.055 0.041 0.007 0.028 -1.004 0.744 -1.581 0.040
C 1.045 -0.363 0.424 0.062 0.001 -0.022 0.071 -0.467 0.527 0.004
C 1.925 0.624 -0.128 0.082 0.020 -0.070 -1.570 -1.956 2.283 0.164
C 1.430 1.482 -1.058 0.013 0.050 0.031 1.167 0.145 -0.429 -0.005
C 2.450 2.471 -1.625 0.106 0.015 0.052 -7.520 -0.528 -4.214 0.512
F 2.806 2.095 -2.859 -0.026 0.043 -0.002 1.591 -0.915 0.015 0.040
F 3.371 2.691 -0.856 -0.018 -0.014 0.027 4.166 1.429 2.419 0.015
F 1.722 3.608 -1.987 0.003 -0.011 -0.093 0.810 0.297 1.422 0.067
C 0.141 1.331 -1.547 0.001 0.034 0.077 -1.629 1.053 -2.140 0.065
C -0.761 0.364 -1.091 -0.049 0.039 0.032 3.846 0.068 1.660 0.066
H -1.025 -1.062 2.688 0.027 -0.035 0.046 -0.008 -0.080 -0.004 -0.001
H -1.999 -1.842 -0.231 0.037 0.004 -0.022 -1.459 -0.353 -1.179 0.015
H 1.311 -1.067 1.265 0.000 -0.041 0.029 0.165 0.967 -1.152 0.037
H 2.878 0.717 0.347 0.041 0.004 0.000 0.508 0.132 -0.214 -0.011
H -0.169 1.998 -2.410 0.013 0.053 0.016 0.368 -0.802 1.284 0.009
H -1.711 0.214 -1.482 -0.007 0.003 0.058 -1.461 -0.008 -0.691 0.015

Sum of the work: 1.569 eV. Energy above the relaxed shape: 1.544 eV